## Computed bonds broken and formed (isolated molecules, 298.15 K, bond dissociation enthalpies in kJ/mol, from a machine-learned potential, ±2 kJ/mol)

C=CC(CN)SC=Cc1ccc(C#N)cc1 + Cl -> N#Cc1ccc(Cl)cc1 + C=CSC(C=C)CN; broken C-C in C=CC(CN)SC=Cc1ccc(C#N)cc1 492.8, Cl-H in Cl 431.1; formed C-Cl in N#Cc1ccc(Cl)cc1 404.0, C-H in C=CSC(C=C)CN 464.0; ΔH 923.9 - 868.0 = 55.9 kJ/mol

CS(=O)(=O)C1CCCC(CN)N1 + [H][H] -> CN + CS(=O)(=O)C1CCCCN1; broken C-C in CS(=O)(=O)C1CCCC(CN)N1 327.6, H-H in [H][H] 435.4; formed C-H in CN 387.8, C-H in CS(=O)(=O)C1CCCCN1 388.4; ΔH 763.0 - 776.2 = -13.2 kJ/mol